Calculated reaction thermochemistry (isolated molecules, 298.15 K, ±2 to 5 kJ/mol):

reaction: heat of reaction (kJ/mol) | Gibbs energy of reaction (kJ/mol)
O=CC1CCC(Br)C(Cl)C1 + hydrogen chloride, Cl = O=CC1CCC(Cl)C(Cl)C1 + hydrogen bromide, Br: 13.7 | 13.1
O=CC1CCC(Br)C(Cl)C1 + hydrogen peroxide, OO = O=C(O)C1CCC(Br)C(Cl)C1 + water, O: -370.1 | -363.9
O=C(Nc1ccccn1)C1CCC2Cc3cnncc3CC2C1 + methane, C = CC1CCC2Cc3cnncc3CC2C1 + O=CNc1ccccn1: 34.4 | 21.9
O=C(Nc1ccccn1)C1CCC2Cc3cnncc3CC2C1 + chlorine, ClCl = O=C(Nc1ccccn1)C1CCC2Cc3cnnc(Cl)c3CC2C1 + hydrogen chloride, Cl: -118.3 | -114.2
COCOCC#N + methane, C = acetonitrile, CC#N + COCOC: -0.8 | -4.4
COCOCC#N + methane, C = hydrogen cyanide, C#N + CCOCOC: 20.2 | 17.5
O=C(Nc1coc(B(O)OB(O)O)n1)c1c[nH]cn1 + nitric acid, O[N+](=O)[O-] = O=C(Nc1nc(B(O)OB(O)O)oc1[N+](=O)[O-])c1c[nH]cn1 + water, O: -59.4 | -51.4
O=C(Nc1coc(B(O)OB(O)O)n1)c1c[nH]cn1 + methane, C = Cc1c[nH]cn1 + O=CNc1coc(B(O)OB(O)O)n1: 56.4 | 42.9
CC(C)c1cc2cccc(CO)c2[nH]1 = CC(C)c1cc2cccc(C=O)c2[nH]1 + hydrogen, [H][H]: 46.2 | 11.0
CC(C)c1cc2cccc(CO)c2[nH]1 + nitric acid, O[N+](=O)[O-] = CC(C)c1cc2cc([N+](=O)[O-])cc(CO)c2[nH]1 + water, O: -137.9 | -131.8
N#Cc1cccc(Cc2ccccc2)c1O + methane, C = Cc1cccc(C#N)c1O + toluene, Cc1ccccc1: 10.5 | -3.8
N#Cc1cccc(Cc2ccccc2)c1O + chlorine, ClCl = N#Cc1cccc(C(Cl)c2ccccc2)c1O + hydrogen chloride, Cl: -113.7 | -110.2
O=S(=O)(Cc1ccccc1)NCBr + nitric acid, O[N+](=O)[O-] = O=[N+]([O-])c1ccccc1CS(=O)(=O)NCBr + water, O: -97.9 | -89.0
O=S(=O)(Cc1ccccc1)NCBr + chlorine, ClCl = O=S(=O)(Cc1cccc(Cl)c1)NCBr + hydrogen chloride, Cl: -111.9 | -109.4
CSc1ccc(O)cn1 + hydrogen peroxide, OO = CS(=O)c1ccc(O)cn1 + water, O: -208.4 | -201.6
CSc1ccc(O)cn1 + nitric acid, O[N+](=O)[O-] = CSc1ncc(O)cc1[N+](=O)[O-] + water, O: -108.8 | -100.0
CC(C)(C)C(O)=CC(=O)CC1CO1 + hydrogen bromide, Br = CC(C)(C)C(O)C(Br)C(=O)CC1CO1: 16.3 | 61.4
CC(C)(C)C(O)=CC(=O)CC1CO1 + chlorine, ClCl = CC(C)(C)C(O)=CC(=O)CC1OC1Cl + hydrogen chloride, Cl: -129.5 | -125.4
CS(=O)(=O)OC1CCCC(C(=O)O)C1 + methanol, CO = COC(=O)C1CCCC(OS(C)(=O)=O)C1 + water, O: -21.7 | -15.9
CS(=O)(=O)OC1CCCC(C(=O)O)C1 = CS(=O)(=O)OC1CCCCC1 + carbon dioxide, O=C=O: -21.6 | -69.5
NC(=O)CC=CCC(=O)O + methane, C = C=CCC(N)=O + propionic acid, CCC(=O)O: 27.9 | 15.5
NC(=O)CC=CCC(=O)O + chlorine, ClCl = NC(=O)C(Cl)C=CCC(=O)O + hydrogen chloride, Cl: -107.5 | -105.9
CC(C)(C)C1CCC(C(=O)O)C1 + methane, C = isobutane, CC(C)C + CC1CCC(C(=O)O)C1: 15.1 | 4.3
CC(C)(C)C1CCC(C(=O)O)C1 = tert-butylcyclopentane, CC(C)(C)C1CCCC1 + carbon dioxide, O=C=O: -18.3 | -65.1